Distorted molecules: calculated positions (bohr) and forces (hartree/bohr, ±0.00018); atoms in the order of the SMILES, hydrogens last

N#C[C@@H](N)CCN

Energy above the relaxed shape: 0.1308 hartree

atom x y z Fx Fy Fz
N1 -5.191 0.732 0.598 -0.4322 -0.0181 -0.1216
C2 -3.328 0.730 1.153 0.4391 0.0638 0.1000
C3 -0.574 1.582 1.816 -0.0633 0.0083 -0.0628
N4 0.120 -0.297 3.361 0.0707 -0.0830 0.0857
C5 1.029 1.721 -0.611 -0.2508 -0.0413 -0.0577
C6 0.625 -0.522 -2.511 -0.0059 0.0204 0.0015
N7 1.334 -2.895 -1.384 -0.0370 0.0235 0.0143
H8 -0.761 3.516 2.623 0.0048 -0.0177 0.0029
H9 -0.692 -0.350 5.107 0.0039 0.0002 -0.0131
H10 0.474 -2.139 2.647 -0.0126 0.0439 0.0050
H11 0.411 3.307 -1.700 -0.0040 0.0163 -0.0034
H12 2.680 1.860 -0.364 0.2378 0.0212 0.0497
H13 1.728 0.012 -4.251 -0.0099 -0.0073 0.0117
H14 -1.388 -0.758 -3.014 0.0095 0.0104 -0.0005
H15 3.107 -2.897 -1.033 0.0540 -0.0083 0.0084
H16 0.844 -4.261 -2.503 -0.0038 -0.0324 -0.0201

CC(=O)C/C=C(\C)C(N)=O

Energy above the relaxed shape: 0.1875 hartree

atom x y z Fx Fy Fz
C1 -3.520 -2.520 4.904 -0.1239 0.1214 0.0463
C2 -3.235 -0.533 2.975 0.1023 -0.1476 -0.0232
O3 -3.877 1.493 2.814 -0.0603 0.1391 0.0029
C4 -1.407 -1.703 0.932 0.0491 0.0381 0.0239
C5 -0.514 0.305 -0.780 0.0104 0.0290 -0.0878
C6 1.865 0.746 -1.998 -0.0645 -0.1383 0.1823
C7 4.199 -0.716 -0.949 -0.0600 -0.1170 -0.1229
C8 2.094 2.432 -3.781 0.1824 0.0273 -0.1662
N9 0.883 4.493 -3.977 -0.0994 0.0593 0.0691
O10 4.148 2.029 -5.300 -0.0812 0.0187 0.0417
H11 -2.146 -2.422 6.197 0.0594 -0.0180 0.0398
H12 -4.406 -3.988 4.125 -0.0146 -0.0739 -0.0226
H13 -5.339 -1.508 6.192 0.0454 -0.0320 -0.0282
H14 0.400 -2.550 1.665 -0.0248 0.0028 0.0096
H15 -2.419 -3.177 0.131 -0.0191 -0.0274 -0.0273
H16 -2.071 1.366 -1.844 0.0165 -0.0140 0.0219
H17 5.438 0.420 -0.142 0.0572 0.0451 0.0465
H18 3.679 -2.754 -0.089 0.0118 0.0584 -0.0058
H19 5.206 -1.525 -2.980 -0.0224 0.0280 0.0582
H20 -0.328 4.759 -2.321 0.0279 0.0052 -0.0512
H21 1.169 5.942 -5.146 0.0078 -0.0044 -0.0071

CC(=O)C[C@@](N)(O)CCCl

Energy above the relaxed shape: 0.3094 hartree

atom x y z Fx Fy Fz
C1 0.997 -4.986 3.491 0.0294 -0.0659 -0.0554
C2 1.695 -3.009 1.469 -0.4952 0.0449 0.2714
O3 3.430 -3.191 0.679 0.5366 -0.0314 -0.2748
C4 -0.243 -0.830 0.988 -0.1006 -0.0995 0.0505
C5 0.543 1.261 -0.380 0.1075 0.0535 -0.0682
N6 2.971 2.378 0.795 -0.2077 -0.1384 0.0551
O7 1.456 0.473 -3.114 0.0327 -0.0530 0.0382
C8 -1.425 3.367 -0.693 0.0659 -0.0895 -0.2562
C9 -3.522 2.516 -2.817 0.0236 0.0023 -0.0293
Cl10 -5.645 5.115 -3.520 0.0066 -0.0067 0.0085
H11 1.161 -4.366 5.317 -0.0078 0.0179 0.0448
H12 -0.752 -5.738 2.860 -0.0253 -0.0076 0.0133
H13 2.460 -6.824 3.292 -0.0353 0.0548 0.0024
H14 -1.224 -0.223 2.918 0.0235 -0.0142 -0.0381
H15 -1.972 -1.969 -0.140 0.0417 0.0311 0.0277
H16 2.939 3.866 0.246 0.0293 0.2370 -0.0832
H17 4.223 1.321 1.081 0.1289 -0.0947 0.0182
H18 2.976 -1.010 -2.889 -0.0681 0.0676 -0.0015
H19 -1.950 3.720 0.887 -0.0804 0.0593 0.1880
H20 -0.574 4.722 -1.907 0.0159 0.0284 0.0122
H21 -4.594 1.041 -2.029 -0.0207 -0.0173 0.0054
H22 -2.906 1.816 -4.984 -0.0005 0.0214 0.0711

Nc1ccc(CC(=S)OCc2ccncc2)cc1

Energy above the relaxed shape: 0.0691 hartree

atom x y z Fx Fy Fz
N1 0.851 -6.167 5.064 0.0250 0.1052 0.0138
C2 2.065 -4.347 3.268 -0.0638 -0.0980 -0.0007
C3 1.917 -5.080 0.694 0.0250 0.0121 0.0146
C4 2.934 -3.439 -1.072 -0.0032 -0.0356 -0.0512
C5 3.879 -1.113 -0.487 -0.0131 0.0206 0.0426
C6 4.522 0.903 -2.347 0.0556 -0.0350 -0.0305
C7 2.502 2.684 -2.773 -0.0390 0.0249 -0.0032
S8 2.352 5.547 -1.677 0.0042 0.0064 0.0023
O9 0.620 1.607 -4.068 0.0030 -0.0035 -0.0123
C10 -1.804 2.871 -4.465 0.0468 0.0130 0.0735
C11 -3.204 2.797 -1.966 0.0027 -0.0328 -0.0140
C12 -5.140 4.482 -1.646 -0.0174 -0.0534 0.1031
C13 -6.628 4.221 0.709 0.0147 -0.0003 -0.0248
N14 -6.236 2.409 2.462 0.0159 -0.0108 -0.0244
C15 -4.379 0.585 1.973 -0.0014 0.0817 -0.0678
C16 -2.763 0.763 -0.263 -0.0688 0.0262 0.0508
C17 3.719 -0.441 2.065 -0.0139 -0.0479 -0.0083
C18 2.787 -2.052 3.992 0.0304 0.0508 -0.0335
H19 1.584 -5.647 6.804 -0.0125 -0.0186 -0.0134
H20 1.050 -7.924 4.683 0.0125 -0.0479 -0.0120
H21 1.353 -6.990 0.229 -0.0030 0.0036 -0.0021
H22 3.086 -4.022 -3.107 -0.0074 0.0030 0.0212
H23 6.328 1.834 -1.921 -0.0109 0.0028 0.0075
H24 4.989 -0.062 -4.176 -0.0093 0.0065 0.0099
H25 -2.543 1.790 -5.855 -0.0313 -0.0303 -0.0427
H26 -1.537 4.800 -4.948 0.0056 0.0158 -0.0116
H27 -5.419 5.963 -2.799 -0.0121 0.0485 -0.0412
H28 -8.218 5.589 1.042 0.0194 -0.0165 0.0002
H29 -4.151 -0.726 3.397 0.0064 -0.0297 0.0235
H30 -1.466 -0.700 -0.454 0.0256 -0.0172 -0.0118
H31 4.313 1.324 2.489 0.0167 0.0558 0.0198
H32 2.766 -1.314 5.837 -0.0025 0.0007 0.0228

CC(C)(C)[C@H]1C=C[C@H](CF)C=C1

Energy above the relaxed shape: 0.0209 hartree

atom x y z Fx Fy Fz
C1 0.605 2.612 2.814 0.0031 -0.0002 -0.0007
C2 -0.362 -0.079 3.192 -0.0195 0.0118 -0.0081
C3 1.460 -1.520 4.906 -0.0092 0.0001 0.0034
C4 -3.106 0.141 4.353 0.1141 -0.1076 0.1010
C5 -0.595 -1.481 0.604 0.0019 -0.0001 -0.0003
C6 -2.471 -0.240 -1.124 0.0005 0.0000 -0.0003
C7 -1.868 0.864 -3.307 0.0003 -0.0002 0.0005
C8 0.766 0.939 -4.350 0.0000 -0.0004 0.0001
C9 0.714 0.142 -7.109 0.0002 0.0000 -0.0002
F10 3.091 0.455 -8.176 -0.0001 0.0000 0.0001
C11 2.535 -0.700 -2.865 0.0000 0.0003 -0.0001
C12 1.913 -1.799 -0.685 -0.0003 -0.0003 -0.0001
H13 2.468 2.613 1.935 0.0003 0.0006 -0.0002
H14 -0.671 3.699 1.618 0.0001 0.0002 -0.0002
H15 0.753 3.569 4.634 -0.0001 -0.0001 -0.0002
H16 1.484 -0.666 6.781 0.0002 0.0000 0.0005
H17 0.880 -3.490 5.114 0.0003 0.0001 0.0002
H18 3.385 -1.483 4.179 -0.0011 0.0009 -0.0009
H19 -4.286 1.168 3.440 -0.0770 0.0680 -0.0611
H20 -3.742 -1.895 4.657 -0.0023 0.0258 -0.0088
H21 -2.767 0.794 6.371 -0.0108 0.0009 -0.0242
H22 -1.315 -3.368 1.079 -0.0001 0.0001 0.0000
H23 -4.429 -0.236 -0.531 -0.0002 0.0000 0.0000
H24 -3.337 1.750 -4.425 -0.0004 0.0002 -0.0003
H25 1.457 2.893 -4.325 0.0000 0.0000 -0.0001
H26 -0.605 1.300 -8.187 -0.0001 0.0000 0.0000
H27 0.200 -1.845 -7.290 0.0000 0.0001 0.0000
H28 4.390 -1.006 -3.670 0.0002 0.0001 -0.0001
H29 3.291 -2.996 0.239 0.0000 -0.0001 -0.0001

CC(C)/C=C\c1cccc(C(F)(F)F)c1

Energy above the relaxed shape: 0.1824 hartree

atom x y z Fx Fy Fz
C1 -6.182 1.419 -0.221 -0.0204 -0.0630 0.0497
C2 -3.970 -0.342 -0.817 0.0729 0.0572 0.0353
C3 -4.091 -1.616 -3.237 -0.0217 -0.0263 -0.0809
C4 -3.256 -2.156 1.408 -0.0420 0.0366 -0.0469
C5 -1.056 -2.180 2.594 -0.0985 -0.0792 0.0596
C6 1.075 -0.872 2.231 0.0079 0.0031 -0.2023
C7 2.480 -0.205 3.978 0.0648 0.0530 0.2649
C8 4.616 1.209 3.922 0.0561 0.0058 0.0018
C9 5.482 1.662 1.452 0.1634 0.1006 0.1554
C10 4.415 1.025 -0.554 -0.1251 -0.0811 -0.0793
C11 5.611 1.265 -2.947 -0.0823 0.0571 -0.0824
F12 6.810 3.352 -3.273 0.0278 0.0475 0.0108
F13 6.966 -0.459 -3.708 0.0690 -0.0927 -0.0115
F14 3.766 1.393 -5.027 0.0035 -0.0011 0.0362
C15 2.126 -0.373 -0.281 0.0190 0.0231 0.0638
H16 -6.098 2.516 1.578 0.0088 -0.0082 -0.0175
H17 -6.491 2.511 -1.782 -0.0102 0.0353 -0.0375
H18 -7.850 0.119 0.002 0.0059 0.0152 -0.0019
H19 -2.354 1.160 -1.175 -0.0190 -0.0305 0.0174
H20 -5.666 -2.939 -3.309 -0.0044 -0.0071 0.0041
H21 -4.592 -0.367 -4.969 0.0131 -0.0105 0.0318
H22 -2.436 -2.799 -3.881 -0.0111 0.0177 0.0154
H23 -5.004 -3.149 1.966 0.0185 -0.0032 0.0076
H24 -1.184 -3.309 4.408 0.0099 0.0107 -0.0213
H25 1.743 -0.452 6.323 0.0171 -0.0025 -0.0718
H26 5.937 1.601 5.684 -0.0375 -0.0054 -0.0424
H27 7.526 2.779 1.370 -0.0552 -0.0296 -0.0015
H28 1.178 -1.083 -1.756 -0.0302 -0.0223 -0.0570

CC(=O)NCOC(=N)CC1CC1

Energy above the relaxed shape: 0.0490 hartree

atom x y z Fx Fy Fz
C1 -0.415 -5.460 -4.211 0.0049 0.0026 0.0036
C2 -0.037 -2.695 -4.788 -0.0615 -0.0037 -0.0450
O3 -1.448 -1.522 -6.167 -0.0346 -0.0047 -0.0208
N4 1.823 -1.422 -3.909 0.1447 -0.1078 0.1494
C5 2.406 1.043 -3.698 -0.0157 0.0575 -0.0285
O6 1.162 2.336 -1.662 -0.0003 -0.0002 0.0038
C7 2.098 1.884 0.655 -0.0014 0.0002 0.0003
N8 3.944 0.376 0.978 0.0003 -0.0012 -0.0004
C9 0.620 3.298 2.622 0.0011 0.0002 0.0004
C10 -2.065 2.352 2.765 -0.0006 -0.0007 0.0002
C11 -3.452 2.497 5.232 -0.0001 -0.0002 -0.0005
C12 -2.597 -0.024 4.222 0.0004 0.0005 0.0000
H13 -1.119 -6.395 -5.896 0.0004 0.0018 0.0001
H14 1.304 -6.379 -3.564 0.0005 -0.0004 0.0003
H15 -1.848 -5.625 -2.741 0.0005 0.0004 -0.0001
H16 2.961 -2.574 -2.304 -0.0405 0.0435 -0.0615
H17 1.555 1.799 -5.398 0.0030 0.0187 -0.0017
H18 4.416 1.445 -3.586 -0.0007 -0.0065 0.0007
H19 4.403 0.299 2.837 0.0001 -0.0003 -0.0004
H20 0.641 5.305 2.151 0.0000 0.0001 -0.0001
H21 1.546 3.060 4.449 -0.0002 0.0000 -0.0002
H22 -3.164 2.640 1.068 0.0000 0.0002 0.0000
H23 -2.446 3.263 6.833 0.0002 0.0001 0.0003
H24 -5.445 2.919 5.190 0.0000 0.0000 0.0000
H25 -4.013 -1.301 3.503 -0.0002 -0.0001 -0.0001
H26 -1.018 -0.926 5.152 -0.0001 -0.0001 0.0000